Enthalpies of isomers (computed, gas phase, 298.15 K, ±0.3 kcal/mol)

C11H19N3O3S2:

isomer	ΔH relative to the lowest isomer listed (kcal/mol)
CC(=O)N[C@H]1CSCC[C@@]2(N(N)C=O)COCS[C@H]12	0.0
CC(=O)N[C@H]1CSCC[C@@]2(N(N)C=O)COCS[C@@H]12	0.3
CC(=O)N[C@H]1CSCC[C@]2(N(N)C=O)COCS[C@H]12	0.3
CC(=O)N[C@H]1CSCC[C@]2(N(N)C=O)COCS[C@@H]12	1.6

C16H16N2:

isomer	ΔH relative to the lowest isomer listed (kcal/mol)
Nc1ccc([C@H]2C[C@H]2/C=C/c2ccncc2)cc1	0.0
Nc1ccc([C@H]2C[C@@H]2/C=C/c2ccncc2)cc1	0.4
Nc1ccc([C@H]2C[C@@H]2/C=C\c2ccncc2)cc1	0.8
Nc1ccc([C@H]2C[C@H]2/C=C\c2ccncc2)cc1	2.3

C15H27NO4S:

isomer	ΔH relative to the lowest isomer listed (kcal/mol)
CC(C)[C@H](C)S(=O)(=O)[C@]12CCC[C@@]1(C)CO[C@H](/C=N/O)C2	0.0
CC(C)[C@H](C)S(=O)(=O)[C@]12CCC[C@@]1(C)CO[C@H](/C=N\O)C2	0.8
CC(C)[C@H](C)S(=O)(=O)[C@]12CCC[C@]1(C)CO[C@@H](/C=N\O)C2	6.8
CC(C)[C@H](C)S(=O)(=O)[C@]12CCC[C@]1(C)CO[C@H](/C=N/O)C2	11.5

C5H6ClNO:

isomer	ΔH relative to the lowest isomer listed (kcal/mol)
C=C(Cl)/C=C/C(N)=O	0.0
N#C/C=C(\O)CCCl	3.0
C=C[C@H](CCl)N=C=O	5.5
N#CC/C(O)=C/CCl	9.6
NC(=O)[C@H]1C=C(Cl)C1	11.5
NC(=O)C1=C[C@H](Cl)C1	11.8
NC(=O)C=C=CCCl	15.6
C=CC[C@](O)(Cl)C#N	17.0
CC(=O)NC=C=CCl	24.2
N#CC[C@H]1O[C@@H]1CCl	24.8
C=C[C@H](CCl)OC#N	31.5
C#C/C(CCCl)=N\O	68.0

C17H18N4O2:

isomer	ΔH relative to the lowest isomer listed (kcal/mol)
N#Cc1ccc2c(C(=O)O[C@]34CCCC[C@H]3CNC4)n[nH]c2c1	0.0
N#Cc1ccc2c(C(=O)O[C@]34CCCC[C@@H]3CNC4)n[nH]c2c1	0.1

C17H23NOS:

isomer	ΔH relative to the lowest isomer listed (kcal/mol)
c1cc2c(c(O[C@H]3CSC[C@@H]4NCCCC[C@@H]43)c1)CC2	0.0
c1cc2c(c(O[C@H]3CSC[C@@H]4NCCCC[C@H]43)c1)CC2	2.8
c1cc2c(c(O[C@H]3CSC[C@H]4NCCCC[C@H]43)c1)CC2	3.4
c1cc2c(c(O[C@H]3CSC[C@H]4NCCCC[C@@H]43)c1)CC2	4.0

C7H10N2O5:

isomer	ΔH relative to the lowest isomer listed (kcal/mol)
COC(=O)/C=N/OC(=O)CNC(C)=O	0.0
COC(=O)/C=N\OC(=O)CNC(C)=O	1.7

C7H12FN:

isomer	ΔH relative to the lowest isomer listed (kcal/mol)
CC(C)(C)/N=C/C=C/F	0.0
CC(C)(C)/N=C/C=C\F	0.0
CC(C)(C)/N=C\C=C\F	5.0
CC(C)(C)/N=C\C=C/F	5.8